Calculated proton affinities of COCNS(=O)(=O)c1cccc(N)c1 (gas phase, 298.15 K, ±2 kJ/mol)

ion formed: atom | proton affinity (kJ/mol)
- COCNS(=O)(=O)c1cccc([NH3+])c1: N | 861
- C[OH+]CNS(=O)(=O)c1cccc(N)c1: O | 860
- COCNS(=O)(=[OH+])c1cccc(N)c1: O | 859